Calculated electron affinities of radicals (gas phase, 298.15 K, from a machine-learned potential, ±1.8 kJ/mol)

radical: anion, electron affinity (kJ/mol)
CC(S)[CH]C(=O)O: CC(S)[CH-]C(=O)O, 199
CC([S])CC(=O)O: CC([S-])CC(=O)O, 289
CC(S)CC([O])=O: CC(S)CC(=O)[O-], 362